Dissociation curves (calculated, isolated molecules, molecules kept rigid in the shapes that they have in contact, zero with the same shapes far apart, ±0.4 kJ/mol)

CNC and F, N···H:

| distance (Å) | energy (kJ/mol) |
| --- | --- |
| 1.22 | -12.1 |
| 1.42 | -56.3 |
| 1.62 | -65.5 |
| 1.82 | -61.0 |
| 2.02 | -52.1 |
| 2.32 | -38.4 |
| 2.62 | -27.5 |
| 3.12 | -15.8 |
| 3.62 | -9.5 |
| 4.62 | -4.1 |
| 5.62 | -2.0 |
| 7.62 | -0.7 |

FC(F)C(Cl)Cl and OC=O, C···O:

| distance (Å) | energy (kJ/mol) |
| --- | --- |
| 2.81 | -7.1 |
| 3.01 | -23.1 |
| 3.21 | -26.5 |
| 3.41 | -24.7 |
| 3.61 | -21.4 |
| 3.91 | -16.1 |
| 4.21 | -11.9 |
| 4.71 | -7.2 |
| 5.21 | -4.4 |
| 6.21 | -2.0 |
| 7.21 | -1.0 |
| 9.21 | -0.3 |

CS and Cl, S···H:

| distance (Å) | energy (kJ/mol) |
| --- | --- |
| 1.95 | -8.6 |
| 2.15 | -18.5 |
| 2.35 | -20.7 |
| 2.55 | -19.5 |
| 2.75 | -17.0 |
| 3.05 | -12.8 |
| 3.35 | -9.3 |
| 3.85 | -5.5 |
| 4.35 | -3.3 |
| 5.35 | -1.3 |
| 6.35 | -0.6 |
| 8.35 | -0.2 |

CCC(=O)NC and NC=O, O···H:

| distance (Å) | energy (kJ/mol) |
| --- | --- |
| 1.46 | -16.8 |
| 1.66 | -40.3 |
| 1.86 | -45.4 |
| 2.06 | -42.7 |
| 2.26 | -37.4 |
| 2.56 | -28.8 |
| 2.86 | -21.7 |
| 3.36 | -13.6 |
| 3.86 | -8.9 |
| 4.86 | -4.3 |
| 5.86 | -2.4 |
| 7.86 | -1.0 |